**Reaction energies, calculated (isolated molecules, 298.15 K, from a machine-learned potential, ±0.03 eV)**

reaction	type	heat of reaction (eV)	Gibbs energy of reaction (eV)
NC(=O)c1ncc(Cl)cn1 + methane, C → Cc1ncc(Cl)cn1 + formamide, NC=O	exchange of groups with methane	0.172	0.044
NC(=O)c1ncc(Cl)cn1 + water, O → ammonia, N + O=C(O)c1ncc(Cl)cn1	hydrolysis of the C(=O)-N bond	0.184	0.205
NC(=O)c1ncc(Cl)cn1 + chlorine, ClCl → NC(=O)c1ncc(Cl)c(Cl)n1 + hydrogen chloride, Cl	chlorination of the aromatic ring	-1.246	-1.217
NC(=O)c1ncc(Cl)cn1 + nitric acid, O[N+](=O)[O-] → NC(=O)c1ncc(Cl)c([N+](=O)[O-])n1 + water, O	nitration of the aromatic ring with nitric acid	-0.905	-0.855
O=CCCC(=O)Cc1ccccc1 + hydrogen, [H][H] → O=C(CCCO)Cc1ccccc1	hydrogenation of the C=O bond	-0.743	-0.360
O=CCCC(=O)Cc1ccccc1 + chlorine, ClCl → O=CCCC(=O)Cc1ccc(Cl)cc1 + hydrogen chloride, Cl	chlorination of the aromatic ring	-1.269	-1.242
O=CCCC(=O)Cc1ccccc1 + methylamine, CN → CN=C(CCC=O)Cc1ccccc1 + water, O	imine formation with methylamine	0.043	0.084
O=CCCC(=O)Cc1ccccc1 + chlorine, ClCl → O=CCCC(=O)Cc1cccc(Cl)c1 + hydrogen chloride, Cl	chlorination of the aromatic ring	-1.276	-1.243
O=CCCC(=O)Cc1ccccc1 + chlorine, ClCl → O=CCCC(=O)C(Cl)c1ccccc1 + hydrogen chloride, Cl	chlorination of a saturated carbon	-1.143	-1.107
O=CCCC(=O)Cc1ccccc1 + methylamine, CN → CN=CCCC(=O)Cc1ccccc1 + water, O	imine formation with methylamine	-0.175	-0.125
O=CCCC(=O)Cc1ccccc1 + methanol, CO → COC(O)CCC(=O)Cc1ccccc1	addition of methanol to the carbonyl group	-0.515	0.061
O=CCCC(=O)Cc1ccccc1 + water, O → O=C(CCC(O)O)Cc1ccccc1	hydration of the carbonyl group	-0.352	0.177